# Effects of one substituent (calculated, gas phase, 298.15 K, ±2 kJ/mol)

## Bond dissociation enthalpy

| substituent | molecule | product | bond dissociation enthalpy (kJ/mol) |
| --- | --- | --- | --- |
| chloromethyl | O=C(O)CC(O)CCl | [CH2]C(=O)O + O[CH]CCl | 344.3 |
| hydroxymethyl | O=C(O)CC(O)CO | [CH2]C(=O)O + O[CH]CO | 354.8 |
| propargyl | C#CCC(O)CC(=O)O | C#CC[CH]O + [CH2]C(=O)O | 358.8 |
| amino | NC(O)CC(=O)O | N[CH]O + [CH2]C(=O)O | 357.3 |
| ethynyl | C#CC(O)CC(=O)O | C#C[CH]O + [CH2]C(=O)O | 302.2 |

| substituent | molecule | product | bond dissociation enthalpy (kJ/mol) |
| --- | --- | --- | --- |
| 4-chlorophenyl | O=C(Cc1ccc(Cl)cc1)OO | O=C([CH]c1ccc(Cl)cc1)OO + [H] | 350.1 |
| methylthio | CSCC(=O)OO | CS[CH]C(=O)OO + [H] | 357.4 |
| mercapto | O=C(CS)OO | O=C([CH]S)OO + [H] | 352.7 |
| 4-fluorophenyl | O=C(Cc1ccc(F)cc1)OO | O=C([CH]c1ccc(F)cc1)OO + [H] | 350.4 |
| oxiranyl | O=C(CC1CO1)OO | O=C([CH]C1CO1)OO + [H] | 388.0 |

## Proton affinity

| substituent | molecule | product | proton affinity (kJ/mol) |
| --- | --- | --- | --- |
| 4-methoxyphenyl | COc1ccc([SiH2]OC[Si](C)(C)C)cc1 | COc1ccc([SiH2][OH+]C[Si](C)(C)C)cc1 | 865.4 |
| H | C[Si](C)(C)CO[SiH3] | C[Si](C)(C)C[OH+][SiH3] | 822.0 |
| propynyl | CC#C[SiH2]OC[Si](C)(C)C | CC#C[SiH2][OH+]C[Si](C)(C)C | 847.5 |
| bromo | C[Si](C)(C)CO[SiH2]Br | C[Si](C)(C)C[OH+][SiH2]Br | 804.5 |
| isopropenyl | C=C(C)[SiH2]OC[Si](C)(C)C | C=C(C)[SiH2][OH+]C[Si](C)(C)C | 846.8 |